Computed enthalpies of homolysis (gas phase, 298.15 K, some bonds left out, machine-learned potential, ±2 kJ/mol)

CC(C)(C)C(O)=CC(=O)CCN:

bond  radicals formed                    enthalpy of homolysis (kJ/mol)
C-C   [CH3] + C[C](C)C(O)=CC(=O)CCN      316
C-O   CC(C)(C)[C]=CC(=O)CCN + [OH]       497
C-C   [CH]=C(O)C(C)(C)C + NCC[C]=O       458
C-C   CC(C)(C)C(O)=C[C]=O + [CH2]CN      375
C-C   [CH2]C(=O)C=C(O)C(C)(C)C + [CH2]N  325
C-N   [CH2]CC(=O)C=C(O)C(C)(C)C + [NH2]  363
C-H   [CH2]C(C)(C)C(O)=CC(=O)CCN + [H]   432
O-H   CC(C)(C)C([O])=CC(=O)CCN + [H]     412
C-H   CC(C)(C)C(O)=[C]C(=O)CCN + [H]     483
C-H   CC(C)(C)C(O)=CC(=O)[CH]CN + [H]    387
C-H   CC(C)(C)C(O)=CC(=O)C[CH]N + [H]    385
N-H   CC(C)(C)C(O)=CC(=O)CC[NH] + [H]    422

CC(C)(C)CC(=O)C=C(O)C(F)F:

bond  radicals formed                      enthalpy of homolysis (kJ/mol)
C-C   [CH3] + C[C](C)CC(=O)C=C(O)C(F)F     360
C-C   C[C](C)C + [CH2]C(=O)C=C(O)C(F)F     337
C-C   [CH2]C(C)(C)C + O=[C]C=C(O)C(F)F     374
C-C   CC(C)(C)C[C]=O + [CH]=C(O)C(F)F      448
C-O   CC(C)(C)CC(=O)C=[C]C(F)F + [OH]      505
C-F   CC(C)(C)CC(=O)C=C(O)[CH]F + [F]      442
C-H   [CH2]C(C)(C)CC(=O)C=C(O)C(F)F + [H]  429
C-H   CC(C)(C)[CH]C(=O)C=C(O)C(F)F + [H]   384
C-H   CC(C)(C)CC(=O)[C]=C(O)C(F)F + [H]    490
O-H   CC(C)(C)CC(=O)C=C([O])C(F)F + [H]    404
C-H   CC(C)(C)CC(=O)C=C(O)[C](F)F + [H]    389

CC(C)C(O)=CC(=O)CC(C)(C)C:

bond  radicals formed                      enthalpy of homolysis (kJ/mol)
C-C   [CH3] + C[CH]C(O)=CC(=O)CC(C)(C)C    326
C-O   CC(C)[C]=CC(=O)CC(C)(C)C + [OH]      500
C-C   [CH]=C(O)C(C)C + CC(C)(C)C[C]=O      455
C-C   CC(C)C(O)=C[C]=O + [CH2]C(C)(C)C     369
C-C   [CH2]C(=O)C=C(O)C(C)C + C[C](C)C     336
C-C   C[C](C)CC(=O)C=C(O)C(C)C + [CH3]     361
C-H   [CH2]C(C)C(O)=CC(=O)CC(C)(C)C + [H]  428
C-H   C[C](C)C(O)=CC(=O)CC(C)(C)C + [H]    358
O-H   CC(C)C([O])=CC(=O)CC(C)(C)C + [H]    400
C-H   CC(C)C(O)=[C]C(=O)CC(C)(C)C + [H]    484
C-H   CC(C)C(O)=CC(=O)[CH]C(C)(C)C + [H]   385
C-H   [CH2]C(C)(C)CC(=O)C=C(O)C(C)C + [H]  428

CC(C)C(O)=CC(=O)CC1CO1:

bond  radicals formed                   enthalpy of homolysis (kJ/mol)
C-C   [CH3] + C[CH]C(O)=CC(=O)CC1CO1    317
C-O   CC(C)[C]=CC(=O)CC1CO1 + [OH]      500
C-C   [CH]=C(O)C(C)C + O=[C]CC1CO1      460
C-C   CC(C)C(O)=C[C]=O + [CH2]C1CO1     357
C-C   [CH2]C(=O)C=C(O)C(C)C + [CH]1CO1  374
C-H   [CH2]C(C)C(O)=CC(=O)CC1CO1 + [H]  428
C-H   C[C](C)C(O)=CC(=O)CC1CO1 + [H]    356
O-H   CC(C)C([O])=CC(=O)CC1CO1 + [H]    401
C-H   CC(C)C(O)=[C]C(=O)CC1CO1 + [H]    486
C-H   CC(C)C(O)=CC(=O)[CH]C1CO1 + [H]   377
C-H   CC(C)C(O)=CC(=O)C[C]1CO1 + [H]    428
C-H   CC(C)C(O)=CC(=O)CC1[CH]O1 + [H]   436

CC(C)CC(=O)C=C(O)C(=O)O:

bond  radicals formed                    enthalpy of homolysis (kJ/mol)
C-C   [CH3] + C[CH]CC(=O)C=C(O)C(=O)O    369
C-C   C[CH]C + [CH2]C(=O)C=C(O)C(=O)O    343
C-C   [CH2]C(C)C + O=[C]C=C(O)C(=O)O     379
C-C   CC(C)C[C]=O + [CH]=C(O)C(=O)O      436
C-O   CC(C)CC(=O)C=[C]C(=O)O + [OH]      500
C-H   [CH2]C(C)CC(=O)C=C(O)C(=O)O + [H]  426
C-H   C[C](C)CC(=O)C=C(O)C(=O)O + [H]    405
C-H   CC(C)[CH]C(=O)C=C(O)C(=O)O + [H]   379
C-H   CC(C)CC(=O)[C]=C(O)C(=O)O + [H]    472
O-H   CC(C)CC(=O)C=C([O])C(=O)O + [H]    409
O-H   CC(C)CC(=O)C=C(O)C([O])=O + [H]    465

CC(C)CC(=O)C=C(O)C(N)=O:

bond  radicals formed                    enthalpy of homolysis (kJ/mol)
C-C   [CH3] + C[CH]CC(=O)C=C(O)C(N)=O    369
C-C   C[CH]C + [CH2]C(=O)C=C(O)C(N)=O    343
C-C   [CH2]C(C)C + NC(=O)C(O)=C[C]=O     376
C-C   CC(C)C[C]=O + [CH]=C(O)C(N)=O      443
C-O   CC(C)CC(=O)C=[C]C(N)=O + [OH]      508
C-H   [CH2]C(C)CC(=O)C=C(O)C(N)=O + [H]  426
C-H   C[C](C)CC(=O)C=C(O)C(N)=O + [H]    402
C-H   CC(C)[CH]C(=O)C=C(O)C(N)=O + [H]   380
C-H   CC(C)CC(=O)[C]=C(O)C(N)=O + [H]    478
O-H   CC(C)CC(=O)C=C([O])C(N)=O + [H]    399
N-H   CC(C)CC(=O)C=C(O)C([NH])=O + [H]   489

CC(O)=CC(=O)C[SiH3]:

bond  radicals formed                enthalpy of homolysis (kJ/mol)
C-O   C[C]=CC(=O)C[SiH3] + [OH]      502
C-C   [CH]=C(C)O + O=[C]C[SiH3]      459
C-C   CC(O)=C[C]=O + [CH2][SiH3]     366
C-Si  [CH2]C(=O)C=C(C)O + [SiH3]     343
C-H   [CH2]C(O)=CC(=O)C[SiH3] + [H]  382
O-H   CC([O])=CC(=O)C[SiH3] + [H]    399
C-H   CC(O)=[C]C(=O)C[SiH3] + [H]    486
C-H   CC(O)=CC(=O)[CH][SiH3] + [H]   394
Si-H  CC(O)=CC(=O)C[SiH2] + [H]      389

CCC(O)=CC(=O)CC(C)=O:

bond  radicals formed                  enthalpy of homolysis (kJ/mol)
C-C   [CH3] + [CH2]C(O)=CC(=O)CC(C)=O  330
C-O   CC[C]=CC(=O)CC(C)=O + [OH]       501
C-C   [CH]=C(O)CC + CC(=O)C[C]=O       462
C-C   CCC(O)=C[C]=O + [CH2]C(C)=O      342
C-C   [CH2]C(=O)C=C(O)CC + C[C]=O      321
C-C   CCC(O)=CC(=O)C[C]=O + [CH3]      359
C-H   [CH2]CC(O)=CC(=O)CC(C)=O + [H]   427
C-H   C[CH]C(O)=CC(=O)CC(C)=O + [H]    370
O-H   CCC([O])=CC(=O)CC(C)=O + [H]     392
C-H   CCC(O)=[C]C(=O)CC(C)=O + [H]     488
C-H   CCC(O)=CC(=O)[CH]C(C)=O + [H]    381
C-H   [CH2]C(=O)CC(=O)C=C(O)CC + [H]   403